## Bond strengths, calculated (isolated molecules, 298.15 K, ±0.5 kcal/mol)

### CON1CCN(Cc2ccccc2)CC1

bond: radicals formed, bond dissociation enthalpy (kcal/mol)
- C-O: methyl radical ([CH3]) + [O]N1CCN(Cc2ccccc2)CC1, 54.3
- N-O: methoxy radical (C[O]) + c1ccc(CN2CC[N]CC2)cc1, 55.7
- C-N: CON1CC[N]CC1 + benzyl radical ([CH2]c1ccccc1), 69.6
- C-C: [CH2]N1CCN(OC)CC1 + phenyl radical ([c]1ccccc1), 95.7
- C-H: [CH2]ON1CCN(Cc2ccccc2)CC1 + hydrogen atom ([H]), 96.4
- C-H: CON1[CH]CN(Cc2ccccc2)CC1 + hydrogen atom ([H]), 96.3
- C-H: CON1C[CH]N(Cc2ccccc2)CC1 + hydrogen atom ([H]), 93.6
- C-H: CON1CCN([CH]c2ccccc2)CC1 + hydrogen atom ([H]), 84.8
- C-H: CON1CCN(Cc2[c]cccc2)CC1 + hydrogen atom ([H]), 113.3
- C-H: CON1CCN(Cc2c[c]ccc2)CC1 + hydrogen atom ([H]), 112.4
- C-H: CON1CCN(Cc2cc[c]cc2)CC1 + hydrogen atom ([H]), 112.8

### C#CCCN(C)C=C

- C-C: [C]#C + [CH2]CN(C)C=C, 125.6
- C-C: C#C[CH2] + [CH2]N(C)C=C, 69.3
- C-N: C#CC[CH2] + C=C[N]C, 71.0
- C-N: C#CCC[N]C=C + methyl radical ([CH3]), 69.2
- C-N: C#CCC[N]C + vinyl radical ([CH]=C), 95.4
- C-H: [C]#CCCN(C)C=C + hydrogen atom ([H]), 133.3
- C-H: C#C[CH]CN(C)C=C + hydrogen atom ([H]), 89.4
- C-H: C#CC[CH]N(C)C=C + hydrogen atom ([H]), 91.9
- C-H: C#CCCN([CH2])C=C + hydrogen atom ([H]), 91.1
- C-H: C#CCCN(C)[C]=C + hydrogen atom ([H]), 107.3
- C-H: [CH]=CN(C)CCC#C + hydrogen atom ([H]), 113.7

### CC(=O)Nc1cc(S)nc(C(C)C)c1

- C-C: methyl radical ([CH3]) + CC(C)c1cc(N[C]=O)cc(S)n1, 88.4
- C-N: acetyl radical (C[C]=O) + CC(C)c1cc([NH])cc(S)n1, 87.2
- C-N: CC([NH])=O + CC(C)c1c[c]cc(S)n1, 110.5
- C-S: CC(=O)Nc1c[c]nc(C(C)C)c1 + sulfanyl radical ([SH]), 85.0
- C-C: CC(=O)Nc1c[c]nc(S)c1 + isopropyl radical (C[CH]C), 99.1
- C-C: C[CH]c1cc(NC(C)=O)cc(S)n1 + methyl radical ([CH3]), 77.7
- C-H: [CH2]C(=O)Nc1cc(S)nc(C(C)C)c1 + hydrogen atom ([H]), 98.0
- N-H: CC(=O)[N]c1cc(S)nc(C(C)C)c1 + hydrogen atom ([H]), 101.1
- C-H: CC(=O)Nc1[c]c(S)nc(C(C)C)c1 + hydrogen atom ([H]), 114.1
- S-H: CC(=O)Nc1cc([S])nc(C(C)C)c1 + hydrogen atom ([H]), 85.8
- C-H: C[C](C)c1cc(NC(C)=O)cc(S)n1 + hydrogen atom ([H]), 86.9
- C-H: [CH2]C(C)c1cc(NC(C)=O)cc(S)n1 + hydrogen atom ([H]), 102.4
- C-H: CC(=O)Nc1[c]c(C(C)C)nc(S)c1 + hydrogen atom ([H]), 113.9

### O=C(O)CC=CCCO

- C-O: O=[C]CC=CCCO + hydroxyl radical ([OH]), 109.9
- C-C: O=[C]O + [CH2]C=CCCO, 79.1
- C-C: [CH2]C(=O)O + [CH]=CCCO, 98.2
- C-C: [CH]=CCC(=O)O + [CH2]CO, 103.6
- C-C: [CH2]C=CCC(=O)O + [CH2]O, 74.3
- C-O: [CH2]CC=CCC(=O)O + hydroxyl radical ([OH]), 96.5
- O-H: [O]C(=O)CC=CCCO + hydrogen atom ([H]), 109.9
- C-H: O=C(O)[CH]C=CCCO + hydrogen atom ([H]), 82.6
- C-H: O=C(O)C[C]=CCCO + hydrogen atom ([H]), 110.3
- C-H: O=C(O)CC=[C]CCO + hydrogen atom ([H]), 108.4
- C-H: O=C(O)CC=C[CH]CO + hydrogen atom ([H]), 88.8
- C-H: O=C(O)CC=CC[CH]O + hydrogen atom ([H]), 94.6
- O-H: [O]CCC=CCC(=O)O + hydrogen atom ([H]), 107.2